Isomers of C9H16FN3O3S2, calculated (gas phase, 298.15 K, from a machine-learned potential, ±1.2 kJ/mol)

isomer,relative enthalpy (kJ/mol)
C#C[C@@]1(SC)O[C@@H](F)C[C@H](NN)C[C@H]1S(N)(=O)=O,0.0
C#C[C@@]1(SC)O[C@@H](F)C[C@@H](NN)C[C@H]1S(N)(=O)=O,9.4
C#C[C@@]1(SC)O[C@@H](F)C[C@@H](NN)C[C@@H]1S(N)(=O)=O,14.0
C#C[C@@]1(SC)O[C@@H](F)C[C@H](NN)C[C@@H]1S(N)(=O)=O,17.6